# Proton affinity by substituent, computed (gas phase, 298.15 K, machine-learned potential, ±2 kJ/mol)

substituent: molecule, product, proton affinity (kJ/mol)
cyano: N#Cc1cnc(O)cn1, N#Cc1cnc(O)c[nH+]1, 827
nitro: O=[N+]([O-])c1cnc(O)cn1, O=[N+]([O-])c1cnc(O)c[nH+]1, 828
fluoro: Oc1cnc(F)cn1, Oc1c[nH+]c(F)cn1, 837
trifluoromethyl: Oc1cnc(C(F)(F)F)cn1, Oc1c[nH+]c(C(F)(F)F)cn1, 841
chloro: Oc1cnc(Cl)cn1, Oc1c[nH+]c(Cl)cn1, 858
bromo: Oc1cnc(Br)cn1, Oc1c[nH+]c(Br)cn1, 862
methylsulfonyl: CS(=O)(=O)c1cnc(O)cn1, CS(=O)(=O)c1cnc(O)c[nH+]1, 865
hydroxy: Oc1cnc(O)cn1, Oc1c[nH+]c(O)cn1, 868
formyl: O=Cc1cnc(O)cn1, O=Cc1cnc(O)c[nH+]1, 868
carboxy: O=C(O)c1cnc(O)cn1, O=C(O)c1cnc(O)c[nH+]1, 875
mercapto: Oc1cnc(S)cn1, Oc1c[nH+]c(S)cn1, 877
carbamoyl: NC(=O)c1cnc(O)cn1, NC(=O)c1cnc(O)c[nH+]1, 880
H: Oc1cnccn1, Oc1c[nH+]ccn1, 883
ethynyl: C#Cc1cnc(O)cn1, C#Cc1cnc(O)c[nH+]1, 886
acetyl: CC(=O)c1cnc(O)cn1, CC(=O)c1cnc(O)c[nH+]1, 888
methoxy: COc1cnc(O)cn1, COc1cnc(O)c[nH+]1, 888
methylthio: CSc1cnc(O)cn1, CSc1cnc(O)c[nH+]1, 893
vinyl: C=Cc1cnc(O)cn1, C=Cc1cnc(O)c[nH+]1, 895
acetoxy: CC(=O)Oc1cnc(O)cn1, CC(=O)Oc1cnc(O)c[nH+]1, 897
methoxycarbonyl: COC(=O)c1cnc(O)cn1, COC(=O)c1cnc(O)c[nH+]1, 899
amino: Nc1cnc(O)cn1, Nc1cnc(O)c[nH+]1, 901
ethyl: CCc1cnc(O)cn1, CCc1cnc(O)c[nH+]1, 904
cyclopropyl: Oc1cnc(C2CC2)cn1, Oc1c[nH+]c(C2CC2)cn1, 905
isopropyl: CC(C)c1cnc(O)cn1, CC(C)c1cnc(O)c[nH+]1, 908
phenyl: Oc1cnc(-c2ccccc2)cn1, Oc1c[nH+]c(-c2ccccc2)cn1, 912
hydroxymethyl: OCc1cnc(O)cn1, OCc1cnc(O)c[nH+]1, 913
tert-butyl: CC(C)(C)c1cnc(O)cn1, CC(C)(C)c1cnc(O)c[nH+]1, 915
benzyl: Oc1cnc(Cc2ccccc2)cn1, Oc1c[nH+]c(Cc2ccccc2)cn1, 927
dimethylamino: CN(C)c1cnc(O)cn1, CN(C)c1cnc(O)c[nH+]1, 929
aminomethyl: NCc1cnc(O)cn1, NCc1cnc(O)c[nH+]1, 937